**Tautomeric equilibria, calculated (gas phase, 298.15 K, ±1.5 kJ/mol)**

tautomer A	tautomer B	ΔH (A to B) (kJ/mol)	ΔG (A to B) (kJ/mol)	B at equilibrium (%)
C=C(O)c1nnsn1	CC(=O)c1nnsn1	-25	-29	>99